Distorted molecules: computed positions (Å) and forces (eV/Å, ±0.009); atoms in the order of the SMILES, hydrogens last

# CO/C=N/Cc1ccc(OC)cc1

Energy above the relaxed shape: 1.959 eV

atom,x (Å),y (Å),z (Å),Fx (eV/Å),Fy (eV/Å),Fz (eV/Å)
C1,3.402,2.909,-1.207,4.828,-2.914,-2.102
O2,2.320,3.622,-0.906,0.025,2.397,1.295
C3,1.188,3.027,-0.970,-4.890,-0.982,-1.548
N4,0.967,1.890,-1.501,1.045,-0.801,0.265
C5,-0.397,1.299,-1.555,1.146,4.076,1.365
C6,-0.526,0.171,-0.677,-0.361,-4.234,2.723
C7,-1.597,0.052,0.276,4.622,-2.419,-2.268
C8,-1.691,-1.117,1.054,-6.417,4.807,2.132
C9,-0.886,-2.107,0.993,3.526,-6.009,0.172
O10,-0.926,-3.357,1.680,-1.714,2.383,1.095
C11,-2.031,-3.379,2.650,1.284,-2.126,-0.429
C12,0.168,-2.090,0.119,1.741,2.218,-2.676
C13,0.392,-1.002,-0.756,-2.015,1.774,1.463
H14,4.339,3.516,-1.069,-1.186,-0.382,0.195
H15,3.537,1.922,-0.683,-0.509,1.117,0.123
H16,3.463,2.555,-2.285,-0.528,0.689,0.907
H17,0.317,3.707,-0.766,0.877,-0.370,0.433
H18,-0.580,1.011,-2.533,-0.321,-0.314,-2.014
H19,-1.066,2.156,-1.265,-0.183,-0.981,-0.286
H20,-2.244,0.821,0.284,-2.411,2.296,0.561
H21,-2.606,-1.122,1.748,1.525,-0.180,-0.989
H22,-2.945,-3.388,2.128,-1.194,0.142,-0.849
H23,-2.097,-2.585,3.380,0.743,0.208,0.157
H24,-1.959,-4.393,3.105,0.148,0.974,0.031
H25,0.886,-2.864,0.062,0.320,-0.929,0.245
H26,1.267,-0.880,-1.383,-0.097,-0.442,-0.001

# O=C[C@@H](O)CC(=O)CCCl

Energy above the relaxed shape: 0.302 eV

atom,x (Å),y (Å),z (Å),Fx (eV/Å),Fy (eV/Å),Fz (eV/Å)
O1,2.141,0.005,-1.291,0.038,0.916,1.132
C2,2.214,1.029,-0.624,-0.411,-0.101,-1.132
C3,1.610,1.240,0.774,-1.349,-0.681,-1.018
O4,0.990,2.511,0.890,0.176,-0.375,-0.224
C5,0.638,0.066,1.102,0.591,2.182,0.975
C6,-0.483,0.026,0.127,-0.160,-2.597,0.292
O7,-0.899,0.982,-0.452,-0.521,1.707,-0.754
C8,-1.084,-1.366,-0.115,0.695,0.223,0.951
C9,-2.254,-1.309,-1.051,-1.733,-0.407,3.119
Cl10,-2.916,-2.956,-1.245,-0.013,-0.039,-0.215
H11,2.667,1.944,-1.071,-0.007,-0.291,0.319
H12,2.433,1.238,1.437,0.862,0.003,0.960
H13,0.168,2.452,0.379,0.199,-0.003,0.041
H14,1.178,-0.841,1.136,0.462,-1.096,-0.126
H15,0.253,0.251,2.127,-0.010,-0.110,-0.580
H16,-1.323,-1.801,0.891,-0.025,0.281,-0.912
H17,-0.280,-1.990,-0.524,-0.075,0.065,0.037
H18,-1.994,-0.929,-1.970,0.430,0.799,-2.060
H19,-3.076,-0.711,-0.568,0.851,-0.476,-0.803

# CC#CC/C(=N\O)C1CCC1

Energy above the relaxed shape: 0.600 eV

atom,x (Å),y (Å),z (Å),Fx (eV/Å),Fy (eV/Å),Fz (eV/Å)
C1,1.021,0.997,3.599,-1.524,0.217,-0.316
C2,1.318,0.496,2.232,-1.351,2.664,6.781
C3,1.575,0.078,1.191,1.284,-2.787,-6.759
C4,1.851,-0.461,-0.171,2.429,2.626,0.708
C5,0.800,-0.274,-1.166,-1.866,0.092,-2.388
N6,0.934,-0.610,-2.425,0.553,0.515,2.005
O7,2.270,-1.070,-2.613,-0.455,-0.531,-2.016
C8,-0.556,0.268,-0.796,0.648,-0.803,0.343
C9,-1.686,0.369,-1.811,-0.019,-1.014,-0.624
C10,-2.646,-0.043,-0.699,-1.285,0.989,1.010
C11,-1.471,-0.641,0.095,0.143,1.072,-0.047
H12,1.500,1.955,3.828,0.084,-0.280,-0.236
H13,-0.103,1.190,3.699,1.489,-0.368,-0.127
H14,1.304,0.272,4.367,-0.026,0.095,-0.219
H15,2.822,0.064,-0.568,-1.668,-0.833,0.619
H16,2.139,-1.471,-0.144,0.288,-1.446,0.201
H17,2.225,-1.298,-3.581,0.314,0.303,1.567
H18,-0.447,1.209,-0.289,0.214,0.512,0.305
H19,-1.846,1.325,-2.279,-0.010,0.237,-0.312
H20,-1.609,-0.440,-2.560,0.032,0.554,0.229
H21,-3.501,-0.694,-0.925,0.293,0.209,-0.035
H22,-3.040,0.882,-0.170,0.382,-1.095,-0.550
H23,-1.322,-1.674,-0.158,0.097,-0.542,0.121
H24,-1.422,-0.434,1.169,-0.046,-0.388,-0.261

# C=C[C@@H]1O[C@H]1O

Energy above the relaxed shape: 3.175 eV

atom,x (Å),y (Å),z (Å),Fx (eV/Å),Fy (eV/Å),Fz (eV/Å)
C1,-1.801,-0.407,0.747,-5.460,3.733,-0.001
C2,-1.339,0.311,-0.255,7.547,-5.999,2.511
C3,0.195,-0.169,-0.581,0.753,0.142,-0.240
O4,1.017,-1.074,0.390,-0.322,0.162,-0.659
C5,1.436,0.250,0.255,-12.148,-1.685,2.810
O6,2.412,0.711,-0.265,10.224,0.292,-5.060
H7,-1.347,-0.921,1.510,1.459,-1.366,0.975
H8,-2.873,-0.022,0.978,1.442,-1.328,0.049
H9,-1.777,0.804,-0.971,-2.577,2.811,-3.327
H10,0.502,-0.613,-1.614,-1.023,1.260,1.685
H11,1.209,0.832,1.076,-1.198,0.926,2.168
H12,2.706,-0.123,-0.688,1.302,1.051,-0.911

# N#CC/C=C/C=N/CC#N

Energy above the relaxed shape: 0.144 eV

atom,x (Å),y (Å),z (Å),Fx (eV/Å),Fy (eV/Å),Fz (eV/Å)
N1,-1.242,2.779,-2.849,-0.017,-0.002,-0.021
C2,-0.641,2.901,-1.869,0.014,0.003,0.017
C3,0.122,3.030,-0.630,0.002,0.010,0.021
C4,0.393,1.715,0.041,0.000,-0.028,-0.009
C5,-0.025,0.522,-0.393,-0.054,-0.027,-0.074
C6,0.295,-0.696,0.337,-1.811,-0.199,-2.750
N7,-0.113,-1.831,-0.071,-0.134,-0.128,-0.187
C8,0.283,-2.976,0.732,0.014,0.039,0.035
C9,-0.902,-3.670,1.250,-0.020,-0.013,0.008
N10,-1.823,-4.217,1.682,0.018,0.014,-0.010
H11,-0.425,3.688,0.047,-0.001,-0.004,-0.008
H12,1.063,3.533,-0.856,0.002,0.003,-0.004
H13,0.979,1.778,0.952,-0.001,0.009,0.002
H14,-0.613,0.416,-1.295,0.004,0.014,0.002
H15,0.850,-0.597,1.173,1.968,0.332,2.970
H16,0.923,-2.709,1.580,0.010,-0.018,0.011
H17,0.827,-3.674,0.097,0.007,-0.004,-0.004

# CC(=O)N[C@@H]1CCC=C1c1ccc(N)cc1

Energy above the relaxed shape: 0.246 eV

atom,x (Å),y (Å),z (Å),Fx (eV/Å),Fy (eV/Å),Fz (eV/Å)
C1,-2.472,-2.661,0.893,0.009,0.014,0.005
C2,-1.929,-1.885,-0.282,-0.034,0.011,-0.025
O3,-2.669,-1.321,-1.073,0.017,-0.013,0.020
N4,-0.577,-1.867,-0.396,0.042,-0.058,0.025
C5,0.126,-1.144,-1.434,0.211,0.111,-0.076
C6,1.098,-2.036,-2.224,0.776,-0.195,-0.068
C7,2.353,-1.168,-2.594,-5.175,2.960,-0.024
C8,2.194,-0.039,-1.557,0.699,-0.536,-0.322
C9,1.021,-0.035,-0.910,0.008,-0.121,-0.180
C10,0.573,0.918,0.112,-0.023,0.037,-0.067
C11,-0.782,1.238,0.253,0.036,-0.016,-0.007
C12,-1.202,2.164,1.197,-0.039,0.015,0.026
C13,-0.283,2.794,2.037,0.015,-0.008,-0.014
N14,-0.712,3.674,3.033,-0.028,-0.012,-0.003
C15,1.070,2.470,1.910,-0.024,0.028,0.044
C16,1.485,1.546,0.965,0.018,-0.027,-0.032
H17,-1.695,-3.039,1.554,-0.011,0.001,-0.008
H18,-3.141,-2.012,1.453,0.011,-0.006,-0.002
H19,-3.058,-3.496,0.514,0.004,0.005,0.001
H20,-0.031,-2.282,0.340,-0.015,0.007,-0.026
H21,-0.657,-0.735,-2.076,0.014,-0.001,-0.002
H22,0.622,-2.510,-3.080,0.031,0.012,-0.013
H23,1.449,-2.827,-1.557,-0.130,-0.083,0.033
H24,2.153,-0.702,-3.594,0.500,-0.466,0.597
H25,3.231,-1.651,-2.589,3.073,-1.718,0.068
H26,2.970,0.702,-1.418,-0.036,0.052,0.058
H27,-1.520,0.770,-0.386,0.002,0.004,0.000
H28,-2.256,2.399,1.286,0.025,-0.005,-0.002
H29,-1.594,4.119,2.840,0.014,-0.005,-0.001
H30,-0.018,4.344,3.320,0.010,0.015,0.001
H31,1.794,2.933,2.569,0.000,-0.001,-0.006
H32,2.535,1.296,0.894,-0.002,0.003,0.004

# O=C1NC(=O)[C@@H](OC(F)(F)F)N1

Energy above the relaxed shape: 0.471 eV

atom,x (Å),y (Å),z (Å),Fx (eV/Å),Fy (eV/Å),Fz (eV/Å)
O1,-1.196,0.386,2.945,0.230,0.156,-0.145
C2,-0.692,0.561,1.862,-1.041,-0.771,1.016
N3,0.187,1.540,1.508,1.067,1.201,-0.385
C4,0.585,1.501,0.163,-2.598,-1.959,3.583
O5,1.291,2.228,-0.394,2.115,2.016,-1.975
C6,-0.148,0.269,-0.298,-0.446,-0.866,-5.483
O7,0.888,-0.654,-0.695,0.309,-1.256,-0.477
C8,0.549,-1.629,-1.625,-0.992,2.420,0.749
F9,1.544,-2.453,-1.725,-0.167,-0.385,-0.040
F10,0.296,-1.057,-2.824,0.236,-0.586,0.507
F11,-0.606,-2.242,-1.260,0.927,-0.116,-0.274
N12,-0.935,-0.175,0.733,-0.160,0.479,1.199
H13,0.513,2.223,2.165,-0.003,0.093,0.147
H14,-0.706,0.495,-1.300,0.631,-0.183,1.842
H15,-1.516,-0.984,0.779,-0.106,-0.243,-0.264

# C=NCC=O

Energy above the relaxed shape: 0.659 eV

atom,x (Å),y (Å),z (Å),Fx (eV/Å),Fy (eV/Å),Fz (eV/Å)
C1,-0.923,0.244,-1.566,-2.030,-1.677,0.494
N2,-0.912,0.164,-0.301,-0.793,0.775,0.129
C3,0.314,0.376,0.385,2.306,0.346,-4.192
C4,0.546,-0.623,1.357,4.059,-2.644,4.224
O5,1.695,-1.001,1.747,-3.012,1.175,-1.597
H6,-0.026,0.202,-2.149,0.463,0.538,-0.588
H7,-1.942,0.017,-1.985,1.312,0.577,-0.212
H8,1.235,0.355,-0.341,-1.307,-0.021,1.009
H9,0.365,1.360,0.765,-0.267,1.077,0.933
H10,-0.274,-1.033,1.931,-0.732,-0.146,-0.200